Computed conformers (gas phase, atoms numbered as in the SMILES, hydrogens last, machine-learned potential, ±0.004 eV)

**NC(=O)c1nc(OC(F)(F)F)n[nH]1**

| conformer | shape | ΔE (eV) |
| --- | --- | --- |
| 1 | H14-N1-C2-O3 1°; N1-C2-C4-N5 1°; N5-C6-O7-C8 -1°; C6-O7-C8-F9 -180° | 0.000 |
| 2 | H14-N1-C2-O3 -180°; N1-C2-C4-N5 0°; N5-C6-O7-C8 180°; C6-O7-C8-F9 -61° | 0.002 |

**NC(=O)c1nc(OC(F)(F)F)ncc1C(F)(F)F**

| conformer | shape | ΔE (eV) |
| --- | --- | --- |
| 1 | H19-N1-C2-O3 -179°; N1-C2-C4-N5 -2°; N5-C6-O7-C8 0°; C6-O7-C8-F9 -62°; C13-C14-C15-F16 -117° | 0.000 |
| 2 | H19-N1-C2-O3 177°; N1-C2-C4-N5 5°; N5-C6-O7-C8 -179°; C6-O7-C8-F9 61°; C13-C14-C15-F16 -3° | 0.001 |

**NC(=O)c1nc(S(=O)(=O)[C@@]2(Cl)CCNC[C@@H]2NO)no1**

| conformer | shape | ΔE (eV) |
| --- | --- | --- |
| 1 | H21-N1-C2-O3 179°; N1-C2-C4-N5 -2°; N5-C6-S7-O8 172°; C6-S7-C10-Cl11 60°; C15-C16-N17-O18 74°; S7 on C10 equatorial; Cl11 on C10 axial; N17 on C16 equatorial | 0.000 |
| 2 | H21-N1-C2-O3 -1°; N1-C2-C4-N5 -2°; N5-C6-S7-O8 109°; C6-S7-C10-Cl11 166°; C15-C16-N17-O18 150°; S7 on C10 equatorial; Cl11 on C10 axial; N17 on C16 equatorial; hydrogen bond O18-H···O9 2.10 Å | 0.083 |
| 3 | H21-N1-C2-O3 4°; N1-C2-C4-N5 -1°; N5-C6-S7-O8 -180°; C6-S7-C10-Cl11 64°; C15-C16-N17-O18 -33°; S7 on C10 equatorial; Cl11 on C10 axial; N17 on C16 equatorial | 0.088 |
| 4 | H21-N1-C2-O3 177°; N1-C2-C4-N5 -3°; N5-C6-S7-O8 162°; C6-S7-C10-Cl11 -60°; C15-C16-N17-O18 142°; S7 on C10 equatorial; Cl11 on C10 axial; N17 on C16 equatorial; hydrogen bond O18-H···O8 2.07 Å | 0.101 |
| 5 | H21-N1-C2-O3 -178°; N1-C2-C4-N5 -177°; N5-C6-S7-O8 46°; C6-S7-C10-Cl11 58°; C15-C16-N17-O18 66°; S7 on C10 equatorial; Cl11 on C10 axial; N17 on C16 equatorial | 0.120 |